Conformers, computed (gas phase, atoms numbered as in the SMILES, hydrogens last, from a machine-learned potential, ±0.1 kcal/mol)

CC(=O)O[C@@H](C=O)CCF:

conformer: shape | energy above the lowest (kcal/mol)
- 1: C1-C2-O4-C5 -176°; C2-O4-C5-C6 70°; O4-C5-C6-O7 10°; O4-C5-C8-C9 66°; C5-C8-C9-F10 63° | 0.00
- 2: C1-C2-O4-C5 178°; C2-O4-C5-C6 70°; O4-C5-C6-O7 180°; O4-C5-C8-C9 64°; C5-C8-C9-F10 61° | 0.15
- 3: C1-C2-O4-C5 173°; C2-O4-C5-C6 161°; O4-C5-C6-O7 150°; O4-C5-C8-C9 -46°; C5-C8-C9-F10 76° | 0.93
- 4: C1-C2-O4-C5 -173°; C2-O4-C5-C6 71°; O4-C5-C6-O7 6°; O4-C5-C8-C9 65°; C5-C8-C9-F10 179° | 0.97
- 5: C1-C2-O4-C5 -171°; C2-O4-C5-C6 -60°; O4-C5-C6-O7 164°; O4-C5-C8-C9 49°; C5-C8-C9-F10 -75° | 1.26

CC(=O)O[C@@H](C=O)CN:

- 1: C1-C2-O4-C5 179°; C2-O4-C5-C6 67°; O4-C5-C6-O7 -172°; O4-C5-C8-N9 -61°; C5-C8-N9-H17 -170° | 0.00
- 2: C1-C2-O4-C5 -172°; C2-O4-C5-C6 77°; O4-C5-C6-O7 -8°; O4-C5-C8-N9 -67°; C5-C8-N9-H17 -179° | 0.11
- 3: C1-C2-O4-C5 -174°; C2-O4-C5-C6 68°; O4-C5-C6-O7 14°; O4-C5-C8-N9 -57°; C5-C8-N9-H17 55° | 0.33
- 4: C1-C2-O4-C5 180°; C2-O4-C5-C6 65°; O4-C5-C6-O7 -170°; O4-C5-C8-N9 172°; C5-C8-N9-H17 -64° | 0.76
- 5: C1-C2-O4-C5 178°; C2-O4-C5-C6 157°; O4-C5-C6-O7 151°; O4-C5-C8-N9 -63°; C5-C8-N9-H17 -80° | 1.01

CC(=O)O[C@@H](C=O)COC(F)(F)F:

- 1: C1-C2-O4-C5 -180°; C2-O4-C5-C6 157°; O4-C5-C6-O7 172°; O4-C5-C8-O9 -60°; C5-C8-O9-C10 174° | 0.00
- 2: C1-C2-O4-C5 180°; C2-O4-C5-C6 157°; O4-C5-C6-O7 172°; O4-C5-C8-O9 -59°; C5-C8-O9-C10 -178° | 0.00
- 3: C1-C2-O4-C5 -177°; C2-O4-C5-C6 73°; O4-C5-C6-O7 7°; O4-C5-C8-O9 72°; C5-C8-O9-C10 -173° | 0.75
- 4: C1-C2-O4-C5 -174°; C2-O4-C5-C6 71°; O4-C5-C6-O7 7°; O4-C5-C8-O9 177°; C5-C8-O9-C10 178° | 0.88
- 5: C1-C2-O4-C5 175°; C2-O4-C5-C6 131°; O4-C5-C6-O7 146°; O4-C5-C8-O9 61°; C5-C8-O9-C10 101° | 0.89

CC(=O)O[C@@H](C=O)CP(C)C:

- 1: C1-C2-O4-C5 -175°; C2-O4-C5-C6 71°; O4-C5-C6-O7 9°; O4-C5-C8-P9 65°; C5-C8-P9-C10 172° | 0.00
- 2: C1-C2-O4-C5 173°; C2-O4-C5-C6 163°; O4-C5-C6-O7 158°; O4-C5-C8-P9 -30°; C5-C8-P9-C10 -168° | 0.45
- 3: C1-C2-O4-C5 -178°; C2-O4-C5-C6 -56°; O4-C5-C6-O7 163°; O4-C5-C8-P9 63°; C5-C8-P9-C10 178° | 0.54
- 4: C1-C2-O4-C5 -175°; C2-O4-C5-C6 73°; O4-C5-C6-O7 7°; O4-C5-C8-P9 68°; C5-C8-P9-C10 78° | 0.77
- 5: C1-C2-O4-C5 -176°; C2-O4-C5-C6 67°; O4-C5-C6-O7 18°; O4-C5-C8-P9 179°; C5-C8-P9-C10 93° | 1.32

CC(=O)O[C@@H](C=O)Cc1ccc(C#N)cc1:

- 1: C1-C2-O4-C5 178°; C2-O4-C5-C6 160°; O4-C5-C6-O7 155°; O4-C5-C8-C9 -46°; C5-C8-C9-C10 93° | 0.00
- 2: C1-C2-O4-C5 179°; C2-O4-C5-C6 155°; O4-C5-C6-O7 133°; O4-C5-C8-C9 158°; C5-C8-C9-C10 99° | 0.57
- 3: C1-C2-O4-C5 -175°; C2-O4-C5-C6 73°; O4-C5-C6-O7 7°; O4-C5-C8-C9 65°; C5-C8-C9-C10 -92° | 0.64
- 4: C1-C2-O4-C5 -174°; C2-O4-C5-C6 73°; O4-C5-C6-O7 7°; O4-C5-C8-C9 66°; C5-C8-C9-C10 91° | 0.66
- 5: C1-C2-O4-C5 -174°; C2-O4-C5-C6 68°; O4-C5-C6-O7 14°; O4-C5-C8-C9 177°; C5-C8-C9-C10 102° | 1.41

CC(=O)O[C@@H](C=O)Cc1ccc(F)cc1:

- 1: C1-C2-O4-C5 178°; C2-O4-C5-C6 159°; O4-C5-C6-O7 159°; O4-C5-C8-C9 -47°; C5-C8-C9-C10 -86° | 0.00
- 2: C1-C2-O4-C5 -176°; C2-O4-C5-C6 74°; O4-C5-C6-O7 6°; O4-C5-C8-C9 66°; C5-C8-C9-C10 87° | 0.41
- 3: C1-C2-O4-C5 178°; C2-O4-C5-C6 154°; O4-C5-C6-O7 131°; O4-C5-C8-C9 160°; C5-C8-C9-C10 -76° | 0.73
- 4: C1-C2-O4-C5 -173°; C2-O4-C5-C6 -60°; O4-C5-C6-O7 164°; O4-C5-C8-C9 48°; C5-C8-C9-C10 -100° | 0.74
- 5: C1-C2-O4-C5 -174°; C2-O4-C5-C6 69°; O4-C5-C6-O7 12°; O4-C5-C8-C9 177°; C5-C8-C9-C10 101° | 0.87